# Enthalpies of homolysis, calculated (isolated molecules, 298.15 K, some bonds left out, machine-learned potential, ±2 kJ/mol)

## C[Si](C)(C)CCC(Cl)C1CO1

bond: radicals formed, enthalpy of homolysis (kJ/mol)
C-Cl: C[Si](C)(C)CC[CH]C1CO1 + [Cl] (chlorine atom), 348.8
C-C: [CH2]C[Si](C)(C)C + Cl[CH]C1CO1, 358.3
C-C: [CH2][Si](C)(C)C + [CH2]C(Cl)C1CO1, 366.9
C-Si: C[Si](C)C + [CH2]CC(Cl)C1CO1, 379.2
C-Si: [CH3] (methyl radical) + C[Si](C)CCC(Cl)C1CO1, 389.8
C-C: C[Si](C)(C)CC[CH]Cl + [CH]1CO1, 396.4
C-H: C[Si](C)(C)C[CH]C(Cl)C1CO1 + [H] (hydrogen atom), 397.8
C-H: C[Si](C)(C)CC[C](Cl)C1CO1 + [H] (hydrogen atom), 400.6
C-H: C[Si](C)(C)[CH]CC(Cl)C1CO1 + [H] (hydrogen atom), 411.1
C-H: [CH2][Si](C)(C)CCC(Cl)C1CO1 + [H] (hydrogen atom), 424.3
C-H: C[Si](C)(C)CCC(Cl)[C]1CO1 + [H] (hydrogen atom), 427.6
C-H: C[Si](C)(C)CCC(Cl)C1[CH]O1 + [H] (hydrogen atom), 436.8

## C[Si](C)(C)CCC(Cl)CCO

C-C: [CH2]C[Si](C)(C)C + OCC[CH]Cl, 360.9
C-C: [CH2][Si](C)(C)C + [CH2]C(Cl)CCO, 361.2
C-C: [CH2]C(Cl)CC[Si](C)(C)C + [CH2]O, 362.4
C-Cl: C[Si](C)(C)CC[CH]CCO + [Cl] (chlorine atom), 363.8
C-C: C[Si](C)(C)CC[CH]Cl + [CH2]CO, 372.3
C-Si: C[Si](C)C + [CH2]CC(Cl)CCO, 378.4
C-Si: [CH3] (methyl radical) + C[Si](C)CCC(Cl)CCO, 388.1
C-H: C[Si](C)(C)CCC(Cl)C[CH]O + [H] (hydrogen atom), 395.6
C-H: C[Si](C)(C)C[CH]C(Cl)CCO + [H] (hydrogen atom), 395.7
C-O: [CH2]CC(Cl)CC[Si](C)(C)C + [OH] (hydroxyl radical), 396.2
C-H: C[Si](C)(C)CC[C](Cl)CCO + [H] (hydrogen atom), 401.1
C-H: C[Si](C)(C)[CH]CC(Cl)CCO + [H] (hydrogen atom), 407.8
C-H: C[Si](C)(C)CCC(Cl)[CH]CO + [H] (hydrogen atom), 417.1
C-H: [CH2][Si](C)(C)CCC(Cl)CCO + [H] (hydrogen atom), 423.6
O-H: C[Si](C)(C)CCC(Cl)CC[O] + [H] (hydrogen atom), 437.5

## C[Si](C)(C)CCC(Cl)c1ccc([N+](=O)[O-])cc1

C-Cl: C[Si](C)(C)CC[CH]c1ccc([N+](=O)[O-])cc1 + [Cl] (chlorine atom), 300.8
C-C: [CH2]C[Si](C)(C)C + O=[N+]([O-])c1ccc([CH]Cl)cc1, 312.8
C-H: C[Si](C)(C)CC[C](Cl)c1ccc([N+](=O)[O-])cc1 + [H] (hydrogen atom), 357.0
C-C: [CH2][Si](C)(C)C + [CH2]C(Cl)c1ccc([N+](=O)[O-])cc1, 368.5
C-Si: C[Si](C)C + [CH2]CC(Cl)c1ccc([N+](=O)[O-])cc1, 381.6
C-Si: [CH3] (methyl radical) + C[Si](C)CCC(Cl)c1ccc([N+](=O)[O-])cc1, 390.0
C-H: C[Si](C)(C)C[CH]C(Cl)c1ccc([N+](=O)[O-])cc1 + [H] (hydrogen atom), 398.4
C-H: C[Si](C)(C)[CH]CC(Cl)c1ccc([N+](=O)[O-])cc1 + [H] (hydrogen atom), 404.9
C-H: [CH2][Si](C)(C)CCC(Cl)c1ccc([N+](=O)[O-])cc1 + [H] (hydrogen atom), 423.4
C-C: C[Si](C)(C)CC[CH]Cl + O=[N+]([O-])c1cc[c]cc1, 424.9
C-H: C[Si](C)(C)CCC(Cl)c1[c]cc([N+](=O)[O-])cc1 + [H] (hydrogen atom), 475.5
C-H: C[Si](C)(C)CCC(Cl)c1c[c]c([N+](=O)[O-])cc1 + [H] (hydrogen atom), 483.5